## Electron affinities of radicals, calculated (isolated molecules, 298.15 K, ±0.5 kcal/mol)

| radical | anion | electron affinity (kcal/mol) |
| --- | --- | --- |
| [CH2]C(=O)OCC(C)COC | [CH2-]C(=O)OCC(C)COC | 43.6 |